## Conformers, computed (gas phase, atoms numbered as in the SMILES, hydrogens last, ±0.4 kJ/mol)

### C=C[C@@H](Cl)S/C=C/c1ccc(OC)cc1

conformer: shape | relative energy (kJ/mol)
1: C1-C2-C3-Cl4 118°; C2-C3-S5-C6 177°; C3-S5-C6-C7 -139°; C6-C7-C8-C9 8°; C10-C11-O12-C13 -179° | 0.00
2: C1-C2-C3-Cl4 117°; C2-C3-S5-C6 176°; C3-S5-C6-C7 -133°; C6-C7-C8-C9 -171°; C10-C11-O12-C13 1° | 0.07
3: C1-C2-C3-Cl4 -6°; C2-C3-S5-C6 -57°; C3-S5-C6-C7 143°; C6-C7-C8-C9 178°; C10-C11-O12-C13 0° | 0.28
4: C1-C2-C3-Cl4 116°; C2-C3-S5-C6 -60°; C3-S5-C6-C7 135°; C6-C7-C8-C9 -9°; C10-C11-O12-C13 -180° | 0.38
5: C1-C2-C3-Cl4 119°; C2-C3-S5-C6 179°; C3-S5-C6-C7 -136°; C6-C7-C8-C9 -165°; C10-C11-O12-C13 -180° | 0.45

### C=C[C@@H](Cl)S/C=C/c1ccncc1

1: C1-C2-C3-Cl4 -8°; C2-C3-S5-C6 -60°; C3-S5-C6-C7 -158°; C6-C7-C8-C9 4° | 0.00
2: C1-C2-C3-Cl4 -7°; C2-C3-S5-C6 -58°; C3-S5-C6-C7 154°; C6-C7-C8-C9 -10° | 0.06
3: C1-C2-C3-Cl4 121°; C2-C3-S5-C6 179°; C3-S5-C6-C7 -146°; C6-C7-C8-C9 -169° | 0.46
4: C1-C2-C3-Cl4 -9°; C2-C3-S5-C6 168°; C3-S5-C6-C7 -152°; C6-C7-C8-C9 7° | 1.97
5: C1-C2-C3-Cl4 126°; C2-C3-S5-C6 65°; C3-S5-C6-C7 146°; C6-C7-C8-C9 -13° | 2.26

### C=C[C@@H](Cl)S/C=C\c1ccncc1

1: C1-C2-C3-Cl4 -2°; C2-C3-S5-C6 -59°; C3-S5-C6-C7 166°; C6-C7-C8-C9 23° | 0.00
2: C1-C2-C3-Cl4 120°; C2-C3-S5-C6 177°; C3-S5-C6-C7 -163°; C6-C7-C8-C9 156° | 0.97
3: C1-C2-C3-Cl4 -9°; C2-C3-S5-C6 167°; C3-S5-C6-C7 -163°; C6-C7-C8-C9 155° | 1.75
4: C1-C2-C3-Cl4 116°; C2-C3-S5-C6 -62°; C3-S5-C6-C7 155°; C6-C7-C8-C9 -153° | 2.64

### C=C[C@@H](F)S/C=C/C(C)=O

1: C1-C2-C3-F4 -4°; C2-C3-S5-C6 -55°; C3-S5-C6-C7 174°; C6-C7-C8-C9 -1° | 0.00
2: C1-C2-C3-F4 -6°; C2-C3-S5-C6 -54°; C3-S5-C6-C7 -176°; C6-C7-C8-C9 180° | 0.25
3: C1-C2-C3-F4 -6°; C2-C3-S5-C6 168°; C3-S5-C6-C7 -171°; C6-C7-C8-C9 1° | 2.41
4: C1-C2-C3-F4 124°; C2-C3-S5-C6 173°; C3-S5-C6-C7 -179°; C6-C7-C8-C9 179° | 4.00
5: C1-C2-C3-F4 -142°; C2-C3-S5-C6 -59°; C3-S5-C6-C7 171°; C6-C7-C8-C9 0° | 4.92

### C=C[C@@H](F)S/C=C\C(C)=O

1: C1-C2-C3-F4 121°; C2-C3-S5-C6 -66°; C3-S5-C6-C7 177°; C6-C7-C8-C9 -178° | 0.00
2: C1-C2-C3-F4 -3°; C2-C3-S5-C6 -56°; C3-S5-C6-C7 -180°; C6-C7-C8-C9 1° | 5.39
3: C1-C2-C3-F4 -8°; C2-C3-S5-C6 166°; C3-S5-C6-C7 180°; C6-C7-C8-C9 0° | 6.53
4: C1-C2-C3-F4 126°; C2-C3-S5-C6 177°; C3-S5-C6-C7 -175°; C6-C7-C8-C9 -2° | 8.81

### C=C[C@@H](F)S/C=C\CC

1: C1-C2-C3-F4 -10°; C2-C3-S5-C6 166°; C3-S5-C6-C7 -158°; C6-C7-C8-C9 129° | 0.00
2: C1-C2-C3-F4 -3°; C2-C3-S5-C6 -54°; C3-S5-C6-C7 176°; C6-C7-C8-C9 -118° | 0.20
3: C1-C2-C3-F4 -8°; C2-C3-S5-C6 166°; C3-S5-C6-C7 -162°; C6-C7-C8-C9 -101° | 0.20
4: C1-C2-C3-F4 -2°; C2-C3-S5-C6 -54°; C3-S5-C6-C7 180°; C6-C7-C8-C9 98° | 0.31
5: C1-C2-C3-F4 125°; C2-C3-S5-C6 176°; C3-S5-C6-C7 161°; C6-C7-C8-C9 -126° | 3.20